Proton affinities, computed (isolated molecules, 298.15 K, machine-learned potential, ±0.5 kcal/mol):

C=CC(S)OCC=CC

| ion formed | atom | proton affinity (kcal/mol) |
| --- | --- | --- |
| C=CC(S)[OH+]CC=CC | O | 198.9 |
| C=CC([SH2+])OCC=CC | S | 192.5 |

C=CCOC(C=C)C=C

| ion formed | atom | proton affinity (kcal/mol) |
| --- | --- | --- |
| C=CC[OH+]C(C=C)C=C | O | 202.8 |

C=CCOC(C=C)C=O

| ion formed | atom | proton affinity (kcal/mol) |
| --- | --- | --- |
| C=CC[OH+]C(C=C)C=O | O | 201.0 |
| C=CCOC(C=C)C=[OH+] | O | 198.8 |

C=CCOC(C=C)CC

| ion formed | atom | proton affinity (kcal/mol) |
| --- | --- | --- |
| C=CC[OH+]C(C=C)CC | O | 202.1 |

C=CCOC(C=C)CF

| ion formed | atom | proton affinity (kcal/mol) |
| --- | --- | --- |
| C=CC[OH+]C(C=C)CF | O | 200.3 |

C=CCOC(C=C)CO

| ion formed | atom | proton affinity (kcal/mol) |
| --- | --- | --- |
| C=CC[OH+]C(C=C)CO | O | 206.2 |